**Binding of pairs of molecules (calculated, isolated molecules, best geometry found, against the relaxed molecules far apart, ±0.4 kJ/mol)**

pair,interaction energy (kJ/mol),closest contact
COCC(=O)Br with CN(C)C,-29.7,H···H 2.54 Å
CP(C)BCBr with CC=O,-19.4,H···O 2.45 Å
C[N+](=O)[O-] with c1ccc2ccccc2c1,-24.1,H···C 2.92 Å